Computed tautomers (gas phase, 298.15 K, machine-learned potential, ±0.02 eV)

tautomer A: tautomer B | ΔH (A to B) (eV) | ΔG (A to B) (eV)
- C1=CC(=C2CCN=N2)C=CN1: c1cc(C2=NNCC2)ccn1 | -0.741 | -0.710
- NCOC(S)=CCc1ccccc1: NCOC(=S)CCc1ccccc1 | -0.722 | -0.671
- NC(=C(O)NCC(=O)O)C1CC1: NC(C(=O)NCC(=O)O)C1CC1 | -1.053 | -1.077
- N=C(C1CC1)C(O)NCC(=O)O: NC(C(=O)NCC(=O)O)C1CC1 | -0.897 | -0.928
- NC(=C1CC1)C(O)NC=C(O)O: NC(C(=O)NCC(=O)O)C1CC1 | -2.491 | -2.482
- NC(=C(O)NC=C(O)O)C1CC1: NC(C(=O)NCC(=O)O)C1CC1 | -1.979 | -1.991
- C=COC(O)=Cc1ccc(Cl)cc1: C=COC(=O)Cc1ccc(Cl)cc1 | -0.961 | -0.968
- OCc1cc(-c2ccccc2)n[nH]1: OCc1cc(-c2ccccc2)[nH]n1 | 0.008 | 0.000
- CC(O)=NC1C=C([SiH3])C1: CC(=O)NC1C=C([SiH3])C1 | -0.566 | -0.580
- C=C(O)NC1C=C([SiH3])C1: CC(=O)NC1C=C([SiH3])C1 | -1.023 | -1.066
- N=C(O)c1ccnc([N+](=O)[O-])c1: NC(=O)c1ccnc([N+](=O)[O-])c1 | -0.504 | -0.522
- COCS(=O)(=O)NC=[N+]([O-])O: COCS(=O)(=O)NC[N+](=O)[O-] | -0.687 | -0.653